One bond to hydrogen stretched or pressed, calculated positions (Å) and forces (eV/Å, ±0.009). Atoms in the order of the SMILES, hydrogens last

molecule	bond	relaxed length (Å)	length (Å)	force on H, away from its neighbour (eV/Å)	energy above the relaxed shape (eV)
O=C1OC[C@@H]([C@H]2CO2)[C@H]1c1ccccc1	C4–H17	1.09	1.20	-2.70	0.16
CC(C)/N=C\C=C/[Si](C)(C)C	C11–H29	1.09	1.41	-4.51	1.00
OC[C@@H](O)[C@H](O)CF	C2–H10	1.08	0.96	6.40	0.37
CC/C=C/C=C\C=C\c1ccco1	C7–H23	1.08	1.30	-4.20	0.56

O=C1OC[C@@H]([C@H]2CO2)[C@H]1c1ccccc1:

atom x y z Fx Fy Fz
O1 2.98 1.14 0.18 -0.02 0.00 -0.02
C2 2.18 0.87 -0.66 0.02 0.00 0.04
O3 2.54 0.40 -1.88 -0.05 -0.04 -0.09
C4 1.37 0.20 -2.70 0.43 -2.03 -1.30
C5 0.21 0.05 -1.72 0.00 -0.05 -0.04
C6 0.08 -1.37 -1.26 0.00 -0.04 0.00
C7 -1.21 -1.95 -0.93 -0.05 0.04 -0.02
O8 -0.57 -2.25 -2.18 0.01 0.01 0.02
C9 0.66 1.00 -0.60 0.02 -0.01 -0.02
C10 0.02 0.76 0.74 0.01 -0.01 0.00
C11 -1.24 1.30 0.98 -0.03 0.01 0.00
C12 -1.92 1.03 2.16 0.02 0.02 -0.04
C13 -1.33 0.23 3.13 0.02 -0.02 0.03
C14 -0.06 -0.29 2.91 -0.01 0.02 -0.04
C15 0.61 -0.03 1.72 0.00 -0.03 0.03
H16 1.25 1.06 -3.35 0.03 -0.08 -0.06
H17 1.56 -0.78 -3.36 -0.43 2.22 1.47
H18 -0.73 0.35 -2.17 0.01 0.00 -0.01
H19 0.97 -1.80 -0.79 0.00 0.01 0.00
H20 -1.27 -2.78 -0.24 0.00 0.00 0.01
H21 -2.10 -1.33 -1.01 0.03 -0.03 0.00
H22 0.45 2.02 -0.92 -0.01 0.01 0.00
H23 -1.71 1.92 0.23 0.01 -0.01 0.01
H24 -2.90 1.46 2.33 -0.01 0.00 0.00
H25 -1.85 0.03 4.06 0.00 0.00 -0.01
H26 0.41 -0.91 3.67 0.01 0.00 0.01
H27 1.61 -0.43 1.57 0.00 0.00 0.00

CC(C)/N=C\C=C/[Si](C)(C)C:

atom x y z Fx Fy Fz
C1 1.57 -3.30 2.43 -0.04 0.02 0.01
C2 1.61 -2.33 1.27 0.01 0.03 0.01
C3 2.23 -2.97 0.03 0.03 0.01 -0.03
N4 0.23 -1.94 0.95 0.02 0.00 0.00
C5 -0.01 -0.79 0.46 -0.01 -0.01 0.03
C6 0.93 0.29 0.12 -0.05 0.02 -0.02
C7 0.53 1.46 -0.42 0.01 -0.01 -0.01
Si8 -1.20 2.02 -0.87 0.02 -0.22 0.20
C9 -1.03 3.75 -1.54 0.01 -0.02 -0.07
C10 -2.31 2.06 0.63 0.00 0.03 -0.03
C11 -1.93 0.92 -2.20 -0.35 -3.47 1.19
H12 1.09 -2.85 3.30 0.01 0.00 -0.01
H13 2.57 -3.61 2.71 0.02 -0.01 0.01
H14 0.99 -4.19 2.15 0.00 -0.01 0.00
H15 2.21 -1.46 1.56 -0.01 -0.02 -0.01
H16 1.61 -3.80 -0.30 0.00 0.00 0.00
H17 2.30 -2.25 -0.79 0.00 -0.02 0.02
H18 3.22 -3.35 0.26 -0.02 0.01 0.00
H19 -1.06 -0.58 0.24 0.02 0.01 0.01
H20 1.98 0.11 0.31 0.03 0.00 0.00
H21 1.33 2.16 -0.63 0.00 0.01 0.01
H22 -0.38 3.77 -2.42 -0.01 0.01 0.01
H23 -2.00 4.16 -1.84 -0.02 0.02 -0.01
H24 -0.60 4.43 -0.80 0.00 -0.03 0.01
H25 -2.46 1.07 1.06 0.00 -0.02 -0.01
H26 -1.89 2.70 1.41 0.00 0.00 -0.01
H27 -3.29 2.45 0.36 0.00 0.00 0.01
H28 -2.91 1.28 -2.49 -0.06 -0.28 0.07
H29 -2.06 -0.42 -1.77 0.40 4.26 -1.42
H30 -1.29 0.92 -3.08 0.00 -0.30 0.03

OC[C@@H](O)[C@H](O)CF:

atom x y z Fx Fy Fz
O1 1.42 1.74 0.75 -0.02 0.07 0.08
C2 1.63 0.41 0.31 -1.43 -0.36 5.89
C3 0.40 -0.45 0.54 0.03 0.03 0.10
O4 0.20 -0.47 1.94 -0.05 -0.03 0.01
C5 -0.85 0.09 -0.14 0.01 -0.01 0.02
O6 -1.98 -0.64 0.34 -0.01 -0.01 -0.01
C7 -0.81 0.04 -1.64 0.02 0.01 0.01
F8 -0.71 -1.29 -2.05 0.00 -0.01 0.00
H9 1.14 1.68 1.67 0.00 0.02 0.01
H10 1.85 0.45 -0.62 1.48 0.31 -6.22
H11 2.47 -0.04 0.84 -0.03 -0.02 0.10
H12 0.61 -1.46 0.17 -0.01 -0.02 0.00
H13 -0.72 -0.75 2.08 0.01 0.00 0.00
H14 -1.00 1.12 0.17 0.00 0.00 0.00
H15 -1.99 -1.49 -0.12 0.01 0.01 0.01
H16 0.05 0.58 -2.04 0.00 0.00 0.00
H17 -1.73 0.45 -2.06 -0.01 0.01 -0.01

CC/C=C/C=C\C=C\c1ccco1:

atom x y z Fx Fy Fz
C1 0.01 5.03 0.69 0.00 0.01 0.00
C2 -0.20 3.78 1.55 -0.01 -0.02 0.00
C3 0.91 2.80 1.39 0.00 -0.02 0.00
C4 0.76 1.55 0.91 0.01 0.02 0.01
C5 1.87 0.64 0.75 -0.01 0.02 0.00
C6 1.81 -0.63 0.27 -0.21 0.15 0.02
C7 0.61 -1.31 -0.18 -3.19 1.74 0.18
C8 0.63 -2.57 -0.64 -0.27 0.12 0.00
C9 -0.52 -3.30 -1.10 -0.02 0.01 0.00
C10 -0.65 -4.57 -1.60 0.00 0.00 0.00
C11 -2.04 -4.74 -1.88 -0.01 0.01 0.00
C12 -2.64 -3.58 -1.54 0.00 0.00 0.00
O13 -1.74 -2.69 -1.06 0.00 -0.03 -0.02
H14 -0.79 5.76 0.86 -0.01 0.00 0.00
H15 0.02 4.77 -0.36 0.00 0.00 0.00
H16 0.95 5.51 0.93 0.01 0.01 0.00
H17 -1.15 3.31 1.30 0.01 0.00 0.00
H18 -0.27 4.08 2.60 0.00 0.00 0.00
H19 1.90 3.14 1.65 0.02 0.01 0.01
H20 -0.23 1.21 0.64 0.02 0.02 0.01
H21 2.84 1.02 1.04 0.01 0.00 0.00
H22 2.73 -1.19 0.20 -0.02 -0.03 -0.01
H23 -0.53 -0.69 -0.12 3.66 -2.05 -0.21
H24 1.57 -3.11 -0.70 0.02 0.04 0.02
H25 0.14 -5.27 -1.74 0.00 0.00 0.00
H26 -2.53 -5.61 -2.29 0.00 0.00 0.00
H27 -3.66 -3.24 -1.57 0.02 0.00 0.01